## Reaction energies, calculated (gas phase, 298.15 K, machine-learned potential, ±0.7 kcal/mol)

reaction: reaction enthalpy (kcal/mol) | Gibbs energy of reaction (kcal/mol)
O=S(=O)(O)OC[SiH3] + chlorine (ClCl) ⇌ O=S(=O)(O)OC([SiH3])Cl + hydrogen chloride (Cl): -27.1 | -25.5
O=S(=O)(O)OC[SiH3] + water (O) ⇌ O=S(=O)(O)O + OC[SiH3]: 5.9 | 4.9
N#CC(F)Cc1ccco1 + methane (C) ⇌ 2-ethylfuran (CCc1ccco1) + N#CCF: 6.8 | 4.5
N#CC(F)Cc1ccco1 + chlorine (ClCl) ⇌ N#CC(F)Cc1cc(Cl)co1 + hydrogen chloride (Cl): -25.4 | -24.8
C=CS(=O)(=O)CCCC + hydrogen chloride (Cl) ⇌ CCCCS(=O)(=O)CCCl: -16.0 | -5.2
C=CS(=O)(=O)CCCC + hydrogen chloride (Cl) ⇌ CCCCS(=O)(=O)C(C)Cl: -16.6 | -5.6
CSC1C(=O)NC1OC(C)=O + hydrogen peroxide (OO) ⇌ CC(=O)OC1NC(=O)C1S(C)=O + water (O): -51.4 | -49.7
CSC1C(=O)NC1OC(C)=O + water (O) ⇌ acetic acid (CC(=O)O) + CSC1C(=O)NC1O: 1.2 | 0.0
COC(=O)CNCC(F)(F)F + methane (C) ⇌ CNCC(F)(F)F + methyl acetate (COC(C)=O): 3.4 | 0.3
COC(=O)CNCC(F)(F)F + chlorine (ClCl) ⇌ COC(=O)CNC(Cl)C(F)(F)F + hydrogen chloride (Cl): -29.7 | -29.0